Computed bond dissociation enthalpy by substituent (isolated molecules, 298.15 K, ±2 kJ/mol):

| substituent | molecule | product | bond dissociation enthalpy (kJ/mol) |
| --- | --- | --- | --- |
| aminomethyl | NCc1ccc2cc(Cc3ccccc3)oc2c1 | NCc1[c]cc2cc(Cc3ccccc3)oc2c1 + [H] | 472.5 |
| methylthio | CSc1ccc2cc(Cc3ccccc3)oc2c1 | CSc1[c]cc2cc(Cc3ccccc3)oc2c1 + [H] | 472.6 |
| methyl | Cc1ccc2cc(Cc3ccccc3)oc2c1 | Cc1[c]cc2cc(Cc3ccccc3)oc2c1 + [H] | 472.7 |
| ethyl | CCc1ccc2cc(Cc3ccccc3)oc2c1 | CCc1[c]cc2cc(Cc3ccccc3)oc2c1 + [H] | 472.7 |
| H | c1ccc(Cc2cc3ccccc3o2)cc1 | [c]1ccc2oc(Cc3ccccc3)cc2c1 + [H] | 473.3 |
| vinyl | C=Cc1ccc2cc(Cc3ccccc3)oc2c1 | C=Cc1[c]cc2cc(Cc3ccccc3)oc2c1 + [H] | 473.6 |
| hydroxymethyl | OCc1ccc2cc(Cc3ccccc3)oc2c1 | OCc1[c]cc2cc(Cc3ccccc3)oc2c1 + [H] | 473.8 |
| methoxy | COc1ccc2cc(Cc3ccccc3)oc2c1 | COc1[c]cc2cc(Cc3ccccc3)oc2c1 + [H] | 474.6 |
| amino | Nc1ccc2cc(Cc3ccccc3)oc2c1 | Nc1[c]cc2cc(Cc3ccccc3)oc2c1 + [H] | 475.6 |
| hydroxy | Oc1ccc2cc(Cc3ccccc3)oc2c1 | Oc1[c]cc2cc(Cc3ccccc3)oc2c1 + [H] | 475.7 |
| mercapto | Sc1ccc2cc(Cc3ccccc3)oc2c1 | Sc1[c]cc2cc(Cc3ccccc3)oc2c1 + [H] | 476.2 |
| formyl | O=Cc1ccc2cc(Cc3ccccc3)oc2c1 | O=Cc1[c]cc2cc(Cc3ccccc3)oc2c1 + [H] | 476.2 |
| ethynyl | C#Cc1ccc2cc(Cc3ccccc3)oc2c1 | C#Cc1[c]cc2cc(Cc3ccccc3)oc2c1 + [H] | 478.5 |
| bromo | Brc1ccc2cc(Cc3ccccc3)oc2c1 | Brc1[c]cc2cc(Cc3ccccc3)oc2c1 + [H] | 478.6 |
| chloro | Clc1ccc2cc(Cc3ccccc3)oc2c1 | Clc1[c]cc2cc(Cc3ccccc3)oc2c1 + [H] | 480.4 |
| cyano | N#Cc1ccc2cc(Cc3ccccc3)oc2c1 | N#Cc1[c]cc2cc(Cc3ccccc3)oc2c1 + [H] | 480.7 |
| fluoro | Fc1ccc2cc(Cc3ccccc3)oc2c1 | Fc1[c]cc2cc(Cc3ccccc3)oc2c1 + [H] | 483.4 |

| substituent | molecule | product | bond dissociation enthalpy (kJ/mol) |
| --- | --- | --- | --- |
| 4-methylphenyl | CC(=O)CSC(=O)Cc1ccc(C)cc1 | [CH2]C(C)=O + Cc1ccc(CC(=O)[S])cc1 | 291.7 |
| H | CC(=O)CSC(C)=O | [CH2]C(C)=O + CC(=O)[S] | 297.5 |
| nitro | CC(=O)CSC(=O)C[N+](=O)[O-] | [CH2]C(C)=O + O=C([S])C[N+](=O)[O-] | 297.8 |
| methylsulfinyl | CC(=O)CSC(=O)CS(C)=O | [CH2]C(C)=O + CS(=O)CC(=O)[S] | 298.0 |
| cyanomethyl | CC(=O)CSC(=O)CCC#N | [CH2]C(C)=O + N#CCCC(=O)[S] | 300.1 |
| methylsulfonyl | CC(=O)CSC(=O)CS(C)(=O)=O | [CH2]C(C)=O + CS(=O)(=O)CC(=O)[S] | 305.1 |

| substituent | molecule | product | bond dissociation enthalpy (kJ/mol) |
| --- | --- | --- | --- |
| dihydroxyboryl | CC(=O)CC(=O)CC(=O)B(O)O | CC(=O)C[C]=O + [CH2]C(=O)B(O)O | 316.4 |
| H | CC(=O)CC(=O)CC=O | CC(=O)C[C]=O + [CH2]C=O | 322.3 |
| carboxy | CC(=O)CC(=O)CC(=O)C(=O)O | CC(=O)C[C]=O + [CH2]C(=O)C(=O)O | 322.3 |
| bromo | CC(=O)CC(=O)CC(=O)Br | CC(=O)C[C]=O + [CH2]C(=O)Br | 327.8 |
| 4-chlorophenyl | CC(=O)CC(=O)CC(=O)c1ccc(Cl)cc1 | CC(=O)C[C]=O + [CH2]C(=O)c1ccc(Cl)cc1 | 330.4 |
| phenyl | CC(=O)CC(=O)CC(=O)c1ccccc1 | CC(=O)C[C]=O + [CH2]C(=O)c1ccccc1 | 331.0 |
| amino | CC(=O)CC(=O)CC(N)=O | CC(=O)C[C]=O + [CH2]C(N)=O | 343.6 |